# Proton affinities (calculated, isolated molecules, 298.15 K, machine-learned potential, ±0.02 eV)

## CC(=O)Oc1ccc2ccc(C(N)=O)cc2n1

| ion formed | atom | proton affinity (eV) |
| --- | --- | --- |
| CC(=O)Oc1ccc2ccc(C(N)=O)cc2[nH+]1 | N | 9.878 |
| CC(=O)Oc1ccc2ccc(C(N)=[OH+])cc2n1 | O | 9.286 |

## COOC(=O)CBr

| ion formed | atom | proton affinity (eV) |
| --- | --- | --- |
| COOC(=[OH+])CBr | O | 8.343 |

## CC(=O)OCO

| ion formed | atom | proton affinity (eV) |
| --- | --- | --- |
| CC(=[OH+])OCO | O | 8.479 |
| CC(=O)[OH+]CO | O | 7.652 |

## Nc1ccc(C2C=CCCC2)cc1

| ion formed | atom | proton affinity (eV) |
| --- | --- | --- |
| [NH3+]c1ccc(C2C=CCCC2)cc1 | N | 9.275 |

## CCCC(=O)NCC1CC1

| ion formed | atom | proton affinity (eV) |
| --- | --- | --- |
| CCCC(=[OH+])NCC1CC1 | O | 9.496 |

## NC(=O)CC(=O)c1cccc(C2CC2)c1

| ion formed | atom | proton affinity (eV) |
| --- | --- | --- |
| NC(=[OH+])CC(=O)c1cccc(C2CC2)c1 | O | 9.558 |
| NC(=O)CC(=[OH+])c1cccc(C2CC2)c1 | O | 9.531 |